Dissociation curves (calculated, isolated molecules, molecules kept rigid in the shapes that they have in contact, zero with the same shapes far apart, machine-learned potential, ±0.4 kJ/mol):

uracil (O=c1cc[nH]c(=O)[nH]1) and dimethyl sulfone (CS(C)(=O)=O), H···O:

{"distance_angstrom": 1.41, "interaction_energy_kj_per_mol": -26.2}
{"distance_angstrom": 1.61, "interaction_energy_kj_per_mol": -55.6}
{"distance_angstrom": 1.81, "interaction_energy_kj_per_mol": -62.1}
{"distance_angstrom": 2.01, "interaction_energy_kj_per_mol": -58.6}
{"distance_angstrom": 2.21, "interaction_energy_kj_per_mol": -51.6}
{"distance_angstrom": 2.51, "interaction_energy_kj_per_mol": -40.3}
{"distance_angstrom": 2.81, "interaction_energy_kj_per_mol": -30.8}
{"distance_angstrom": 3.31, "interaction_energy_kj_per_mol": -19.9}
{"distance_angstrom": 3.81, "interaction_energy_kj_per_mol": -13.2}
{"distance_angstrom": 4.81, "interaction_energy_kj_per_mol": -6.6}
{"distance_angstrom": 5.81, "interaction_energy_kj_per_mol": -3.7}
{"distance_angstrom": 7.81, "interaction_energy_kj_per_mol": -1.6}

fluoride ([F-]) and fluorobenzene (Fc1ccccc1), F···H:

{"distance_angstrom": 1.21, "interaction_energy_kj_per_mol": -40.1}
{"distance_angstrom": 1.41, "interaction_energy_kj_per_mol": -75.5}
{"distance_angstrom": 1.61, "interaction_energy_kj_per_mol": -83.1}
{"distance_angstrom": 1.81, "interaction_energy_kj_per_mol": -79.1}
{"distance_angstrom": 2.01, "interaction_energy_kj_per_mol": -70.9}
{"distance_angstrom": 2.31, "interaction_energy_kj_per_mol": -57.7}
{"distance_angstrom": 2.61, "interaction_energy_kj_per_mol": -46.4}
{"distance_angstrom": 3.11, "interaction_energy_kj_per_mol": -32.7}
{"distance_angstrom": 3.61, "interaction_energy_kj_per_mol": -23.9}
{"distance_angstrom": 4.61, "interaction_energy_kj_per_mol": -13.8}
{"distance_angstrom": 5.61, "interaction_energy_kj_per_mol": -8.5}
{"distance_angstrom": 7.61, "interaction_energy_kj_per_mol": -4.2}

FC(F)CP and N-methylacetamide (CNC(C)=O), P···O:

{"distance_angstrom": 3.13, "interaction_energy_kj_per_mol": -18.0}
{"distance_angstrom": 3.33, "interaction_energy_kj_per_mol": -25.1}
{"distance_angstrom": 3.53, "interaction_energy_kj_per_mol": -26.9}
{"distance_angstrom": 3.73, "interaction_energy_kj_per_mol": -25.8}
{"distance_angstrom": 3.93, "interaction_energy_kj_per_mol": -23.5}
{"distance_angstrom": 4.23, "interaction_energy_kj_per_mol": -19.3}
{"distance_angstrom": 4.53, "interaction_energy_kj_per_mol": -15.3}
{"distance_angstrom": 5.03, "interaction_energy_kj_per_mol": -10.2}
{"distance_angstrom": 5.53, "interaction_energy_kj_per_mol": -6.8}
{"distance_angstrom": 6.53, "interaction_energy_kj_per_mol": -3.2}
{"distance_angstrom": 7.53, "interaction_energy_kj_per_mol": -1.7}
{"distance_angstrom": 9.53, "interaction_energy_kj_per_mol": -0.6}